Calculated reaction energies (isolated molecules, 298.15 K, ±3 kJ/mol)

reaction	type	ΔH (kJ/mol)
CC(=O)NCSCCO + methane, C ⇌ CCSCNC(C)=O + methanol, CO	exchange of groups with methane	29
CCc1cc(C2CC2)no1 + nitric acid, O[N+](=O)[O-] ⇌ CCc1onc(C2CC2)c1[N+](=O)[O-] + water, O	nitration of the aromatic ring with nitric acid	-111
c1ncnc(Cc2[nH]nnc2Sc2cnc3c(n2)CCCC3)n1 + chlorine, ClCl ⇌ Clc1ncnc(Cc2[nH]nnc2Sc2cnc3c(n2)CCCC3)n1 + hydrogen chloride, Cl	chlorination of the aromatic ring	-120
FC(F)N1CC1c1ccco1 + chlorine, ClCl ⇌ FC(F)N1CC1c1cc(Cl)co1 + hydrogen chloride, Cl	chlorination of the aromatic ring	-109
Cc1cocc1CN + nitric acid, O[N+](=O)[O-] ⇌ Cc1coc([N+](=O)[O-])c1CN + water, O	nitration of the aromatic ring with nitric acid	-113
NCSCc1ccccc1 + nitric acid, O[N+](=O)[O-] ⇌ NCSCc1ccc([N+](=O)[O-])cc1 + water, O	nitration of the aromatic ring with nitric acid	-128
C=C(C)NC(=S)NC1CO1 + chlorine, ClCl ⇌ C=C(C)NC(=S)NC1(Cl)CO1 + hydrogen chloride, Cl	chlorination of a saturated carbon	-122
C=COC(C=O)C=CC(F)(F)F + bromine, BrBr ⇌ O=CC(C=CC(F)(F)F)OC(Br)CBr	addition of bromine to the C=C bond	-111